Computed bond dissociation enthalpy by substituent (isolated molecules, 298.15 K, machine-learned potential, ±0.02 eV):

substituent: molecule | product | bond dissociation enthalpy (eV)
cyclopropyl: CC(C)(C)c1cccc(C2CC2)n1 | CC(C)(C)c1cc[c]c(C2CC2)n1 + [H] | 4.831
nitro: CC(C)(C)c1cccc([N+](=O)[O-])n1 | CC(C)(C)c1cc[c]c([N+](=O)[O-])n1 + [H] | 5.012
acetoxy: CC(=O)Oc1cccc(C(C)(C)C)n1 | CC(=O)Oc1[c]ccc(C(C)(C)C)n1 + [H] | 4.982
bromo: CC(C)(C)c1cccc(Br)n1 | CC(C)(C)c1cc[c]c(Br)n1 + [H] | 4.973
hydroxy: CC(C)(C)c1cccc(O)n1 | CC(C)(C)c1cc[c]c(O)n1 + [H] | 4.991
acetamido: CC(=O)Nc1cccc(C(C)(C)C)n1 | CC(=O)Nc1[c]ccc(C(C)(C)C)n1 + [H] | 4.968
H: 2-tert-butylpyridine (CC(C)(C)c1ccccn1) | CC(C)(C)c1cc[c]cn1 + [H] | 4.922
methylthio: CSc1cccc(C(C)(C)C)n1 | CSc1[c]ccc(C(C)(C)C)n1 + [H] | 4.937